Bonds broken and formed (computed, isolated molecules, 298.15 K, bond dissociation enthalpies in kJ/mol, ±2 kJ/mol)

CN(Cc1cccs1)N=O + ammonia (N) → 2-aminothiophene (Nc1cccs1) + CN(C)N=O: ΔH 40.2 kJ/mol
  broken: C-C in CN(Cc1cccs1)N=O 405.1, N-H in ammonia (N) 448.6
  formed: C-N in 2-aminothiophene (Nc1cccs1) 438.2, C-H in CN(C)N=O 375.3

COc1ccc(CN(C)N=O)cc1 + chloromethane (CCl) → CCN(C)N=O + COc1ccc(Cl)cc1: ΔH 0.5 kJ/mol
  broken: C-C in COc1ccc(CN(C)N=O)cc1 391.4, C-Cl in chloromethane (CCl) 349.7
  formed: C-C in CCN(C)N=O 332.5, C-Cl in COc1ccc(Cl)cc1 408.1

C#CCCN(C)C=O + hydrogen peroxide (OO) → CN(C=O)CCO + hydroxyacetylene (C#CO): ΔH -177.8 kJ/mol
  broken: C-C in C#CCCN(C)C=O 526.8, O-O in hydrogen peroxide (OO) 209.5
  formed: C-O in CN(C=O)CCO 401.8, C-O in hydroxyacetylene (C#CO) 512.3